Geometry (computed, gas phase, Å, at the energy minimum)

C=C[C@@H]1C[C@H](c2ccccc2)C(=O)O1, C12H12O2:

26
C=C[C@@H]1C[C@H](c2ccccc2)C(=O)O1 C12H12O2
C 3.61 0.98 2.75
C 2.50 0.36 2.36
C 2.18 0.08 0.93
C 0.90 0.72 0.43
C 0.47 -0.24 -0.68
C -1.00 -0.22 -1.01
C -1.92 -0.88 -0.20
C -3.28 -0.81 -0.49
C -3.73 -0.09 -1.59
C -2.81 0.56 -2.40
C -1.45 0.49 -2.12
C 0.99 -1.57 -0.16
O 0.66 -2.67 -0.47
O 1.95 -1.34 0.77
H 3.80 1.20 3.79
H 4.36 1.28 2.03
H 1.75 0.05 3.08
H 3.03 0.35 0.30
H 1.05 1.75 0.09
H 0.15 0.73 1.22
H 1.04 -0.03 -1.59
H -1.58 -1.46 0.64
H -3.99 -1.33 0.14
H -4.79 -0.04 -1.81
H -3.15 1.12 -3.26
H -0.74 1.00 -2.76

Rotational constants (GHz): 1.611, 0.371, 0.345

CN(C)C1=C[C@@H]1[SiH3], C5H11NSi:

18
CN(C)C1=C[C@@H]1[SiH3] C5H11NSi
C 0.99 -0.44 1.48
N 0.12 0.64 1.07
C -0.93 0.98 2.01
C -0.22 0.68 -0.24
C -1.00 1.05 -1.21
C 0.33 0.38 -1.60
Si 0.34 -1.37 -2.24
H 1.50 -0.17 2.41
H 0.44 -1.37 1.65
H 1.74 -0.61 0.71
H -1.65 0.17 2.12
H -1.45 1.87 1.65
H -0.49 1.21 2.98
H -1.87 1.55 -1.60
H 1.13 1.03 -1.96
H -0.65 -2.15 -1.47
H 1.67 -2.00 -2.08
H -0.00 -1.43 -3.68

Rotational constants (GHz): 3.957, 1.314, 1.085